**Conformers (calculated, gas phase, atoms numbered as in the SMILES, hydrogens last, ±0.4 kJ/mol)**

CC(=O)[C@]1(C=O)N[C@H](P(C)C)CC[C@H]1F:

| conformer | shape | ΔE (kJ/mol) |
| --- | --- | --- |
| 1 | C1-C2-C4-C5 -167°; C2-C4-C5-O6 -110°; N7-C8-P9-C10 -50°; C2 on C4 equatorial; C5 on C4 axial; P9 on C8 equatorial; F15 on C14 equatorial | 0.00 |
| 2 | C1-C2-C4-C5 -167°; C2-C4-C5-O6 -110°; N7-C8-P9-C10 65°; C2 on C4 equatorial; C5 on C4 axial; P9 on C8 equatorial; F15 on C14 equatorial | 1.00 |
| 3 | C1-C2-C4-C5 -77°; C2-C4-C5-O6 -95°; N7-C8-P9-C10 -48°; C2 on C4 equatorial; C5 on C4 axial; P9 on C8 equatorial; F15 on C14 equatorial | 1.80 |
| 4 | C1-C2-C4-C5 93°; C2-C4-C5-O6 -122°; N7-C8-P9-C10 -51°; hydrogen bond N7-H···O6 2.14 Å | 2.51 |
| 5 | C1-C2-C4-C5 -25°; C2-C4-C5-O6 -113°; N7-C8-P9-C10 71°; C2 on C4 equatorial; C5 on C4 axial; P9 on C8 equatorial; F15 on C14 equatorial | 3.85 |

CC(=O)[C@]1(C=O)N[C@H](P(C)C)CC[C@@H]1F:

| conformer | shape | ΔE (kJ/mol) |
| --- | --- | --- |
| 1 | C1-C2-C4-C5 -64°; C2-C4-C5-O6 91°; N7-C8-P9-C10 172°; C2 on C4 equatorial; C5 on C4 axial; P9 on C8 equatorial; F15 on C14 axial | 0.00 |
| 2 | C1-C2-C4-C5 -64°; C2-C4-C5-O6 89°; N7-C8-P9-C10 -48°; C2 on C4 equatorial; C5 on C4 axial; P9 on C8 equatorial; F15 on C14 axial | 0.86 |
| 3 | C1-C2-C4-C5 131°; C2-C4-C5-O6 -113°; N7-C8-P9-C10 52°; C2 on C4 equatorial; C5 on C4 axial; P9 on C8 equatorial; F15 on C14 axial | 5.89 |
| 4 | C1-C2-C4-C5 128°; C2-C4-C5-O6 -114°; N7-C8-P9-C10 174°; C2 on C4 equatorial; C5 on C4 axial; P9 on C8 equatorial; F15 on C14 axial | 7.93 |

CC(=O)[C@]1(C=O)N[C@@H](P(C)C)CC[C@H]1F:

| conformer | shape | ΔE (kJ/mol) |
| --- | --- | --- |
| 1 | C1-C2-C4-C5 85°; C2-C4-C5-O6 -120°; N7-C8-P9-C10 -172°; C2 on C4 axial; C5 on C4 equatorial; P9 on C8 equatorial; F15 on C14 axial | 0.00 |
| 2 | C1-C2-C4-C5 87°; C2-C4-C5-O6 -121°; N7-C8-P9-C10 -53°; C2 on C4 axial; C5 on C4 equatorial; P9 on C8 equatorial; F15 on C14 axial | 0.92 |
| 3 | C1-C2-C4-C5 70°; C2-C4-C5-O6 41°; N7-C8-P9-C10 -173°; C2 on C4 axial; C5 on C4 equatorial; P9 on C8 equatorial; F15 on C14 axial | 5.00 |
| 4 | C1-C2-C4-C5 -76°; C2-C4-C5-O6 62°; N7-C8-P9-C10 -175°; C2 on C4 axial; C5 on C4 equatorial; P9 on C8 equatorial; F15 on C14 axial | 10.72 |

CC(=O)[C@]1(CC(F)(F)F)CC[C@H](C(C)C)C[C@H]([N+](=O)[O-])C[C@H]1Br:

| conformer | shape | ΔE (kJ/mol) |
| --- | --- | --- |
| 1 | C1-C2-C4-C5 60°; C2-C4-C5-C6 59°; C4-C5-C6-F7 -61°; C11-C12-C13-C14 -166°; C16-C17-N18-O19 -86° | 0.00 |
| 2 | C1-C2-C4-C5 177°; C2-C4-C5-C6 -79°; C4-C5-C6-F7 -80°; C11-C12-C13-C14 69°; C16-C17-N18-O19 -46° | 4.00 |
| 3 | C1-C2-C4-C5 -9°; C2-C4-C5-C6 -81°; C4-C5-C6-F7 -79°; C11-C12-C13-C14 -67°; C16-C17-N18-O19 -30° | 4.57 |
| 4 | C1-C2-C4-C5 174°; C2-C4-C5-C6 -78°; C4-C5-C6-F7 44°; C11-C12-C13-C14 -58°; C16-C17-N18-O19 -45° | 4.58 |
| 5 | C1-C2-C4-C5 29°; C2-C4-C5-C6 175°; C4-C5-C6-F7 41°; C11-C12-C13-C14 -58°; C16-C17-N18-O19 -58° | 6.18 |

CC(=O)[C@]1(CC(F)(F)F)CC[C@H](C(C)C)C[C@@H]([N+](=O)[O-])C[C@H]1Br:

| conformer | shape | ΔE (kJ/mol) |
| --- | --- | --- |
| 1 | C1-C2-C4-C5 -18°; C2-C4-C5-C6 -71°; C4-C5-C6-F7 -80°; C11-C12-C13-C14 -67°; C16-C17-N18-O19 -76° | 0.00 |
| 2 | C1-C2-C4-C5 30°; C2-C4-C5-C6 178°; C4-C5-C6-F7 175°; C11-C12-C13-C14 -59°; C16-C17-N18-O19 -89° | 0.42 |
| 3 | C1-C2-C4-C5 174°; C2-C4-C5-C6 -79°; C4-C5-C6-F7 -81°; C11-C12-C13-C14 -59°; C16-C17-N18-O19 90° | 4.01 |
| 4 | C1-C2-C4-C5 63°; C2-C4-C5-C6 57°; C4-C5-C6-F7 175°; C11-C12-C13-C14 167°; C16-C17-N18-O19 79° | 6.73 |
| 5 | C1-C2-C4-C5 62°; C2-C4-C5-C6 57°; C4-C5-C6-F7 177°; C11-C12-C13-C14 -58°; C16-C17-N18-O19 -142° | 7.53 |

CC(=O)[C@]1(CC2CCCC2)[C@H](C(F)F)[N@]1C(C)C:

| conformer | shape | ΔE (kJ/mol) |
| --- | --- | --- |
| 1 | C1-C2-C4-C5 -23°; C2-C4-C5-C6 -71°; C4-C5-C6-C7 -68°; C4-C11-C12-F13 77°; C11-N15-C16-C17 -155° | 0.00 |
| 2 | C1-C2-C4-C5 39°; C2-C4-C5-C6 63°; C4-C5-C6-C7 71°; C4-C11-C12-F13 -160°; C11-N15-C16-C17 -155° | 4.96 |
| 3 | C1-C2-C4-C5 17°; C2-C4-C5-C6 75°; C4-C5-C6-C7 89°; C4-C11-C12-F13 -158°; C11-N15-C16-C17 -150° | 5.38 |
| 4 | C1-C2-C4-C5 -5°; C2-C4-C5-C6 163°; C4-C5-C6-C7 165°; C4-C11-C12-F13 79°; C11-N15-C16-C17 87° | 7.21 |
| 5 | C1-C2-C4-C5 101°; C2-C4-C5-C6 -64°; C4-C5-C6-C7 177°; C4-C11-C12-F13 -163°; C11-N15-C16-C17 77° | 15.22 |